Computed bond lengths and angles (isolated molecules, atoms numbered as in the SMILES, hydrogens last)

CC(=O)OC/C=C/c1cccc(C(C)C)c1

bond: length (Å)
- C1-C2: 1.499
- C2=O3: 1.205
- C2-O4: 1.344
- O4-C5: 1.446
- C5-C6: 1.490
- C6=C7: 1.338
- C7-C8: 1.467
- C8:C9: 1.395
- C9:C10: 1.391
- C10:C11: 1.387
- C11:C12: 1.399
- C12-C13: 1.511
- C13-C14: 1.528
- C13-C15: 1.527
- C12:C16: 1.389
- C16:C8: 1.400

angle: value (degrees)
- C1-C2-O3: 125.4
- C1-C2-O4: 111.0
- O3-C2-O4: 123.6
- C2-O4-C5: 115.2
- O4-C5-C6: 111.8
- C5-C6-C7: 122.4
- C6-C7-C8: 126.2
- C7-C8-C9: 119.1
- C7-C8-C16: 122.4
- C9-C8-C16: 118.5
- C8-C9-C10: 120.5
- C9-C10-C11: 120.2
- C10-C11-C12: 120.5
- C11-C12-C13: 121.0

CC(=O)OC/C=C\c1cccc(C(F)(F)F)c1

bond: length (Å)
- C1-C2: 1.499
- C2=O3: 1.204
- C2-O4: 1.348
- O4-C5: 1.446
- C5-C6: 1.496
- C6=C7: 1.340
- C7-C8: 1.471
- C8:C9: 1.401
- C9:C10: 1.386
- C10:C11: 1.392
- C11:C12: 1.387
- C12-C13: 1.500
- C13-F14: 1.336
- C13-F15: 1.341
- C13-F16: 1.340
- C12:C17: 1.392
- C17:C8: 1.395

angle: value (degrees)
- C1-C2-O3: 125.7
- C1-C2-O4: 111.0
- O3-C2-O4: 123.3
- C2-O4-C5: 115.0
- O4-C5-C6: 112.4
- C5-C6-C7: 125.4
- C6-C7-C8: 127.5
- C7-C8-C9: 118.8
- C7-C8-C17: 122.8
- C9-C8-C17: 118.4
- C8-C9-C10: 121.1
- C9-C10-C11: 120.2
- C10-C11-C12: 119.0
- C11-C12-C13: 120.9